**Geometry (calculated, isolated molecules, Å, at the energy minimum)**

**O=C1O[C@@H](S)C[C@H]1C1CC1, C7H10O2S**

Rotational constants (GHz): 2.361, 0.669, 0.549

20
C7H10O2S
O 1.7204 -0.4584 1.5744
H 0.4693 -0.8246 -0.9764
S 0.1642 -1.4738 3.4973
C -1.4672 0.7905 -1.9550
H 0.6185 0.9060 -2.7233
H 1.2399 -2.1614 3.8951
O 2.3140 1.1195 0.1008
C 1.5257 0.2976 0.4567
H 0.9375 -2.3454 1.4151
C -0.1530 1.4709 -2.2224
C 0.2098 -0.0975 -0.1988
H -0.7724 1.8512 -0.1413
H -1.2116 -1.5749 0.6118
H -2.3674 1.3827 -2.0064
H -0.1628 2.5245 -2.4514
C 0.6228 -1.3646 1.7674
C -0.5235 -0.7998 0.9373
H -1.0777 -0.0662 1.5266
H -1.5788 -0.2340 -2.2795
C -0.5078 1.0576 -0.8279

**O=C1O[C@@H](S)C[C@@H]1Cl, C4H5ClO2S**

Rotational constants (GHz): 2.523, 0.962, 0.774

13
C4H5ClO2S
Cl 0.9580 -1.3688 1.9775
C 0.5434 0.7747 0.3432
H -0.5250 0.4353 2.2496
C -1.2474 -0.7628 0.5905
O -2.2468 -1.2576 1.0082
S 0.2601 1.0441 -2.3554
H 1.0931 -0.7931 -1.0691
H 0.0074 1.7231 0.2654
H 1.5920 0.9684 0.5436
H 0.3043 0.0788 -3.2795
O -0.9284 -0.7184 -0.7282
C -0.1348 -0.0865 1.3846
C 0.3241 -0.0372 -0.9304

**O=C1O[C@@H](S)C[C@@H]1[N+](=O)[O-], C4H5NO4S**

Rotational constants (GHz): 2.204, 0.771, 0.686

15
C4H5NO4S
O -0.5659 -0.2570 -1.5285
H -0.7936 1.3998 0.7061
O 1.4263 2.2845 0.4608
H -2.3318 0.1044 -0.6024
O 1.6156 0.0468 -1.9736
H -0.8622 -0.0470 1.7413
C -1.3887 -0.3726 -0.3633
C 0.8171 0.0521 0.3368
H -2.2155 -2.4627 -1.0648
N 1.7746 1.1397 0.6985
C 0.7291 -0.0452 -1.1886
O 2.8349 0.7993 1.1900
S -1.6603 -2.1020 0.0973
H 1.2324 -0.8680 0.7371
C -0.6120 0.3280 0.7532

**O=C1O[C@@H](S)C[C@H]1c1ccccc1, C10H10O2S**

Rotational constants (GHz): 1.564, 0.377, 0.356

23
C10H10O2S
C -0.8190 -0.1577 0.4778
H 2.3257 -3.4635 -0.4386
C -0.8884 0.9263 1.5486
C -1.5814 0.4850 -0.6798
H -3.9515 3.2843 -0.1821
H -0.8961 1.0880 -1.2782
C 3.1413 -1.4804 -0.5290
C 1.5989 0.3052 -0.0398
H -2.0790 -0.2277 -1.3315
C 0.8478 -1.9759 0.0116
H 0.0598 -2.7008 0.1720
O -0.2069 1.0564 2.5184
H 3.6637 0.6028 -0.5217
H 4.1358 -1.8128 -0.7896
H -1.3965 -0.9987 0.8727
O -1.9062 1.7839 1.2567
C -2.5685 1.3916 0.0441
C 2.8751 -0.1223 -0.3804
C 0.5728 -0.6193 0.1567
H -3.4813 0.8666 0.3205
H 1.4053 1.3621 0.0911
S -2.9769 2.8139 -0.9679
C 2.1255 -2.4070 -0.3315

**O=C1O[C@@H]([N+](=O)[O-])C[C@H]1Br, C4H4BrNO4**

Rotational constants (GHz): 1.289, 0.880, 0.666

14
C4H4BrNO4
H 1.2742 -0.1920 1.2997
H -1.3995 -0.8738 1.2857
O 0.3537 -2.5823 0.8231
O -1.0692 1.7880 -1.9357
C 0.6488 1.1925 -0.2974
H 0.0318 0.9897 1.7435
Br 2.0463 0.4679 -1.4308
C 0.4079 0.3541 0.9426
C -0.6700 1.1078 -1.0513
H 0.9142 2.2255 -0.1116
O -0.2398 -2.1197 -1.2199
N -0.1539 -1.8787 -0.0366
C -0.7224 -0.5687 0.4960
O -1.4223 0.0896 -0.5074

**O=C1O[C@@H]([N+](=O)[O-])C[C@@H]1C(F)(F)F, C5H4F3NO4**

Rotational constants (GHz): 1.556, 0.538, 0.477

17
C5H4F3NO4
O 2.9718 1.5439 0.7665
N 1.9553 1.4337 0.1058
O 1.2169 2.3337 -0.2531
C -0.4167 0.1109 -1.4189
H 0.4605 -1.4826 0.8559
H 0.5904 0.0431 1.7413
C -1.9986 -0.8650 0.2762
C -0.8245 0.0589 0.0508
C 0.4439 -0.3986 0.7607
O -1.0971 0.2069 -2.3824
F -1.7567 -2.0869 -0.2107
F -2.2277 -0.9991 1.5888
H 2.4356 -0.5717 -0.2170
H -1.1273 1.0614 0.3486
O 0.9557 0.0037 -1.4959
F -3.1080 -0.4084 -0.2860
C 1.5264 0.0160 -0.2305